Geometry, calculated (gas phase, Å, at the energy minimum)

17
C5H9ClOSi
C -2.270 0.984 -0.798
C 1.422 0.326 0.804
H 0.937 1.296 0.805
H -2.902 -0.894 -1.574
Si 3.039 0.072 1.677
C 0.814 -0.665 0.147
C -0.485 -0.531 -0.577
C -3.148 0.117 -1.294
H -2.527 2.006 -0.568
H -1.230 -1.236 -0.206
O -0.953 0.765 -0.501
H -4.158 0.460 -1.451
H 1.242 -1.660 0.098
H 3.405 -1.354 1.571
H 2.923 0.448 3.099
Cl -0.208 -1.033 -2.300
H 4.098 0.900 1.068
SMILES: C=CO[C@@H](Cl)/C=C/[SiH3]

18
C5H8BFO3
C 0.627 2.437 1.349
O -0.064 1.274 1.574
B -0.687 -2.006 -1.360
H -2.148 -2.380 0.343
C -1.345 -1.720 0.035
H -0.986 -2.769 -3.110
F 1.286 -0.302 0.658
H 1.871 1.915 -0.293
C 0.014 0.300 0.605
H 1.968 3.650 0.346
H 0.333 3.182 2.071
H -0.050 0.738 -0.393
H -1.551 -0.598 1.823
C 1.532 2.666 0.403
O 0.595 -1.690 -1.688
C -1.036 -0.728 0.880
H 1.108 -1.351 -0.949
O -1.467 -2.617 -2.293
SMILES: C=CO[C@@H](F)/C=C\B(O)O

16
C6H7FO2
C 0.564 0.534 -1.952
C -0.398 0.458 -1.032
H 0.333 -1.604 3.823
H -0.242 0.683 3.259
H 0.680 -0.880 0.281
C 0.391 1.376 -3.146
F -1.244 -1.384 0.118
C -0.219 -0.099 2.517
H -0.573 1.911 -3.209
H 0.054 -2.158 2.078
H 1.497 -0.009 -1.863
C -0.289 -0.386 0.190
O -0.537 0.417 1.286
C 0.079 -1.362 2.804
O 1.227 1.491 -4.012
H -1.323 1.012 -1.141
SMILES: C=CO[C@@H](F)/C=C/C=O

16
C6H7FO2
C 0.023 -0.410 0.329
H 3.123 0.404 0.871
H 1.839 -1.531 -1.169
F -0.056 -1.791 0.391
C -2.349 1.054 -0.962
C -1.161 0.152 1.042
O 1.150 0.024 1.000
O -3.302 1.655 -1.407
C 2.591 -0.920 -0.696
C 2.355 -0.163 0.370
H 3.594 -0.944 -1.091
H -1.563 0.684 -1.638
H -1.137 -0.002 2.114
C -2.194 0.787 0.478
H 0.090 -0.152 -0.727
H -3.006 1.151 1.094
SMILES: C=CO[C@@H](F)/C=C\C=O

22
C8H11FO2
C 0.198 -0.270 -1.877
H -1.351 0.855 -0.819
H 1.187 -0.690 -1.688
H -0.311 0.756 4.983
C 0.838 -2.207 -3.823
F 0.330 0.594 -2.955
C 0.377 0.682 0.389
H 1.520 -1.372 -3.847
H -0.968 -3.049 -3.109
O 0.795 -0.285 2.960
C -0.122 1.434 1.577
C 0.076 0.685 2.884
H 0.419 2.380 1.686
H 1.378 0.275 0.462
O -0.702 -1.270 -2.209
H -1.730 1.040 3.952
C -0.663 1.234 4.075
C -0.340 0.481 -0.713
H 1.047 -3.060 -4.448
H -1.175 1.700 1.465
H -0.537 2.314 4.142
C -0.268 -2.228 -3.085
SMILES: C=CO[C@@H](F)/C=C/CC(C)=O

21
C7H11FO2
H -1.246 -1.117 -0.635
O 2.662 1.767 -0.079
H -0.573 1.034 -1.310
C 0.380 2.628 -0.116
C -1.010 -0.949 0.418
C -0.412 0.388 0.667
O -0.132 -1.917 0.880
C -0.261 1.291 -0.301
H -0.228 3.403 -0.588
F -2.204 -1.052 1.113
H 0.466 2.861 0.945
C 1.773 2.648 -0.738
H 2.208 3.640 -0.643
H -2.347 -3.074 -0.291
H -1.512 -4.727 -0.338
C -1.481 -3.680 -0.082
H 0.457 -3.836 0.758
H 2.250 0.899 -0.050
H -0.115 0.594 1.688
H 1.708 2.410 -1.805
C -0.385 -3.210 0.506
SMILES: C=CO[C@@H](F)/C=C/CCO